## Conformers (computed, isolated molecules, atoms numbered as in the SMILES, hydrogens last, machine-learned potential, ±0.004 eV)

### COC(=O)[C@@H]1CC[C@@H](C(=O)C[Si](C)(C)C)N1

conformer,shape,relative energy (eV)
1,C1-O2-C3-O4 0°; O2-C3-C5-C6 -97°; C7-C8-C9-O10 100°; C8-C9-C11-Si12 -98°; C9-C11-Si12-C13 -68°; hydrogen bond N16-H···O10 2.12 Å,0.000
2,C1-O2-C3-O4 3°; O2-C3-C5-C6 -153°; C7-C8-C9-O10 105°; C8-C9-C11-Si12 -100°; C9-C11-Si12-C13 174°; hydrogen bond N16-H···O10 2.14 Å,0.015
3,C1-O2-C3-O4 3°; O2-C3-C5-C6 -160°; C7-C8-C9-O10 114°; C8-C9-C11-Si12 124°; C9-C11-Si12-C13 -174°; hydrogen bond N16-H···O10 2.18 Å,0.047
4,C1-O2-C3-O4 1°; O2-C3-C5-C6 -49°; C7-C8-C9-O10 112°; C8-C9-C11-Si12 -100°; C9-C11-Si12-C13 54°,0.085
5,C1-O2-C3-O4 2°; O2-C3-C5-C6 178°; C7-C8-C9-O10 120°; C8-C9-C11-Si12 128°; C9-C11-Si12-C13 -166°,0.090

### COC(=O)[C@@H]1CC[C@H](C(=O)C[Si](C)(C)C)N1

conformer,shape,relative energy (eV)
1,C1-O2-C3-O4 -1°; O2-C3-C5-C6 -82°; C7-C8-C9-O10 -101°; C8-C9-C11-Si12 99°; C9-C11-Si12-C13 66°; hydrogen bond N16-H···O10 2.16 Å,0.000
2,C1-O2-C3-O4 0°; O2-C3-C5-C6 90°; C7-C8-C9-O10 -101°; C8-C9-C11-Si12 99°; C9-C11-Si12-C13 -53°; hydrogen bond N16-H···O10 2.13 Å,0.031
3,C1-O2-C3-O4 6°; O2-C3-C5-C6 159°; C7-C8-C9-O10 -101°; C8-C9-C11-Si12 100°; C9-C11-Si12-C13 -175°,0.036